## Calculated conformers (gas phase, atoms numbered as in the SMILES, hydrogens last, from a machine-learned potential, ±0.4 kJ/mol)

### CCO[C@@]1(CC)C[C@@H]2[C@H](N(CSC)C(C)C)[C@@H](CCO)C[C@@H]2N1

conformer: shape | ΔE (kJ/mol)
1: C1-C2-O3-C4 159°; C2-O3-C4-C5 64°; O3-C4-C5-C6 179°; C8-C9-N10-C11 -43°; C9-N10-C11-S12 -76° | 0.00
2: C1-C2-O3-C4 177°; C2-O3-C4-C5 64°; O3-C4-C5-C6 52°; C8-C9-N10-C11 -80°; C9-N10-C11-S12 -126° | 5.09
3: C1-C2-O3-C4 -171°; C2-O3-C4-C5 -56°; O3-C4-C5-C6 -57°; C8-C9-N10-C11 134°; C9-N10-C11-S12 -139° | 8.11
4: C1-C2-O3-C4 177°; C2-O3-C4-C5 65°; O3-C4-C5-C6 52°; C8-C9-N10-C11 61°; C9-N10-C11-S12 62° | 11.17
5: C1-C2-O3-C4 -170°; C2-O3-C4-C5 -57°; O3-C4-C5-C6 -175°; C8-C9-N10-C11 -154°; C9-N10-C11-S12 89° | 11.26

### CCO[C@@]1(CC)CC[C@@]2(NC)CCCC[C@@H]3SCSC[C@@]32C1

1: C1-C2-O3-C4 -171°; C2-O3-C4-C5 -53°; O3-C4-C5-C6 -57°; C8-C9-N10-C11 49°; O3 on C4 axial; C5 on C4 equatorial; N10 on C9 axial; C12 on C9 equatorial; C20 on C21 equatorial; C16 on C21 axial; C15 on C16 axial; C22 on C21 axial; C9 on C21 equatorial | 0.00
2: C1-C2-O3-C4 168°; C2-O3-C4-C5 47°; O3-C4-C5-C6 170°; C8-C9-N10-C11 49°; O3 on C4 axial; C5 on C4 equatorial; N10 on C9 axial; C12 on C9 equatorial; C20 on C21 equatorial; C16 on C21 axial; C15 on C16 axial; C22 on C21 axial; C9 on C21 equatorial | 1.53
3: C1-C2-O3-C4 177°; C2-O3-C4-C5 -64°; O3-C4-C5-C6 -168°; C8-C9-N10-C11 49°; O3 on C4 axial; C5 on C4 equatorial; N10 on C9 axial; C12 on C9 equatorial; C20 on C21 equatorial; C16 on C21 axial; C15 on C16 axial; C22 on C21 axial; C9 on C21 equatorial | 6.69
4: C1-C2-O3-C4 170°; C2-O3-C4-C5 48°; O3-C4-C5-C6 -88°; C8-C9-N10-C11 50°; O3 on C4 axial; C5 on C4 equatorial; N10 on C9 axial; C12 on C9 equatorial; C20 on C21 equatorial; C16 on C21 axial; C15 on C16 axial; C22 on C21 axial; C9 on C21 equatorial | 6.82
5: C1-C2-O3-C4 175°; C2-O3-C4-C5 -61°; O3-C4-C5-C6 -51°; C8-C9-N10-C11 148°; O3 on C4 axial; C5 on C4 equatorial; N10 on C9 axial; C12 on C9 equatorial; C20 on C21 equatorial; C16 on C21 axial; C15 on C16 axial; C22 on C21 axial; C9 on C21 equatorial | 12.71

### CCO[C@@]1(CC)CC[C@]2(NC)CCCC[C@@H]3SCSC[C@]32C1

1: C1-C2-O3-C4 -176°; C2-O3-C4-C5 54°; O3-C4-C5-C6 49°; C8-C9-N10-C11 -66° | 0.00
2: C1-C2-O3-C4 173°; C2-O3-C4-C5 -62°; O3-C4-C5-C6 -51°; C8-C9-N10-C11 -56°; O3 on C4 axial; C5 on C4 equatorial; N10 on C9 equatorial; C12 on C9 axial; C20 on C21 axial; C16 on C21 equatorial; C15 on C16 equatorial; C22 on C21 axial; C9 on C21 equatorial | 5.56
3: C1-C2-O3-C4 -172°; C2-O3-C4-C5 -60°; O3-C4-C5-C6 -56°; C8-C9-N10-C11 -66° | 6.11
4: C1-C2-O3-C4 171°; C2-O3-C4-C5 48°; O3-C4-C5-C6 57°; C8-C9-N10-C11 18°; O3 on C4 axial; C5 on C4 equatorial; N10 on C9 equatorial; C12 on C9 axial; C20 on C21 axial; C16 on C21 equatorial; C15 on C16 equatorial; C22 on C21 axial; C9 on C21 equatorial | 6.67

### CCO[C@@]1(CC)CCCN(/C=N/O)C1

1: C1-C2-O3-C4 -172°; C2-O3-C4-C5 73°; O3-C4-C5-C6 52°; C9-N10-C11-N12 -149°; C11-N12-O13-H32 -176° | 0.00
2: C1-C2-O3-C4 -171°; C2-O3-C4-C5 71°; O3-C4-C5-C6 50°; C9-N10-C11-N12 8°; C11-N12-O13-H32 178° | 2.12
3: C1-C2-O3-C4 176°; C2-O3-C4-C5 -62°; O3-C4-C5-C6 -48°; C9-N10-C11-N12 149°; C11-N12-O13-H32 177° | 4.05
4: C1-C2-O3-C4 179°; C2-O3-C4-C5 -75°; O3-C4-C5-C6 -174°; C9-N10-C11-N12 -12°; C11-N12-O13-H32 180° | 4.09
5: C1-C2-O3-C4 173°; C2-O3-C4-C5 53°; O3-C4-C5-C6 58°; C9-N10-C11-N12 -8°; C11-N12-O13-H32 -177° | 4.14

### CCO[C@@]1(CC)CCCNC[C@@H]1C(=O)O

1: C1-C2-O3-C4 -177°; C2-O3-C4-C5 -172°; O3-C4-C5-C6 66°; C11-C12-C13-O14 -36°; C12-C13-O15-H36 179° | 0.00
2: C1-C2-O3-C4 174°; C2-O3-C4-C5 54°; O3-C4-C5-C6 58°; C11-C12-C13-O14 -47°; C12-C13-O15-H36 -179°; hydrogen bond N10-H···O14 2.23 Å | 1.63
3: C1-C2-O3-C4 -166°; C2-O3-C4-C5 -168°; O3-C4-C5-C6 65°; C11-C12-C13-O14 -34°; C12-C13-O15-H36 179° | 3.33
4: C1-C2-O3-C4 179°; C2-O3-C4-C5 58°; O3-C4-C5-C6 56°; C11-C12-C13-O14 132°; C12-C13-O15-H36 179° | 4.29
5: C1-C2-O3-C4 169°; C2-O3-C4-C5 34°; O3-C4-C5-C6 64°; C11-C12-C13-O14 -46°; C12-C13-O15-H36 -180° | 7.26

### CCO[C@@]1(CC)CCCNC[C@H]1C(=O)O

1: C1-C2-O3-C4 179°; C2-O3-C4-C5 -58°; O3-C4-C5-C6 -53°; C11-C12-C13-O14 -91°; C12-C13-O15-H36 12°; hydrogen bond O15-H···O3 1.72 Å | 0.00
2: C1-C2-O3-C4 -163°; C2-O3-C4-C5 -52°; O3-C4-C5-C6 -178°; C11-C12-C13-O14 45°; C12-C13-O15-H36 179° | 9.18
3: C1-C2-O3-C4 -168°; C2-O3-C4-C5 -138°; O3-C4-C5-C6 66°; C11-C12-C13-O14 55°; C12-C13-O15-H36 180° | 11.38
4: C1-C2-O3-C4 -170°; C2-O3-C4-C5 -59°; O3-C4-C5-C6 -172°; C11-C12-C13-O14 27°; C12-C13-O15-H36 180° | 11.55
5: C1-C2-O3-C4 -71°; C2-O3-C4-C5 -37°; O3-C4-C5-C6 -173°; C11-C12-C13-O14 -100°; C12-C13-O15-H36 10°; hydrogen bond O15-H···O3 1.75 Å | 13.11